Computed reaction enthalpies from bond strengths (isolated molecules, 298.15 K, bond dissociation enthalpies in kcal/mol, machine-learned potential, ±0.4 kcal/mol)

NCCNCS + methane (C) → methanethiol (CS) + CNCCN: ΔH 6.9 kcal/mol
  broken: S-C in NCCNCS 68.2, C-H in methane (C) 104.7
  formed: S-C in methanethiol (CS) 74.4, C-H in CNCCN 91.6